## Calculated conformers of CC(=O)Nc1c[nH]c2cc(CO)ccc12 (gas phase, atoms numbered as in the SMILES, hydrogens last, ±0.004 eV)

| conformer | shape | ΔE (eV) |
| --- | --- | --- |
| 1 | C1-C2-N4-C5 -178°; C2-N4-C5-C6 -1°; C9-C10-C11-O12 123°; C10-C11-O12-H25 -50° | 0.000 |
| 2 | C1-C2-N4-C5 -178°; C2-N4-C5-C6 -2°; C9-C10-C11-O12 0°; C10-C11-O12-H25 -178° | 0.037 |
| 3 | C1-C2-N4-C5 -178°; C2-N4-C5-C6 -2°; C9-C10-C11-O12 -125°; C10-C11-O12-H25 -173° | 0.061 |
| 4 | C1-C2-N4-C5 -1°; C2-N4-C5-C6 4°; C9-C10-C11-O12 1°; C10-C11-O12-H25 -179° | 0.211 |